Reaction energies (calculated, isolated molecules, 298.15 K, machine-learned potential, ±0.6 kcal/mol):

{"reaction": "C=CN1CCC(C(C)C)C1 + water (O) → CC(C)C1CCN(C(C)O)C1", "delta_h_kcal_per_mol": -10.5, "delta_g_kcal_per_mol": 1.0}
{"reaction": "C=CN1CCC(C(C)C)C1 + hydrogen chloride (Cl) → CC(C)C1CCN(C(C)Cl)C1", "delta_h_kcal_per_mol": -17.3, "delta_g_kcal_per_mol": -6.7}
{"reaction": "C=CN1CCC(C(C)C)C1 + chlorine (ClCl) → C=CN1CC(Cl)C(C(C)C)C1 + hydrogen chloride (Cl)", "delta_h_kcal_per_mol": -30.5, "delta_g_kcal_per_mol": -29.7}
{"reaction": "C=CN1CCC(C(C)C)C1 + 1,3-butadiene (C=CC=C) → CC(C)C1CCN(C2CC=CCC2)C1", "delta_h_kcal_per_mol": -34.2, "delta_g_kcal_per_mol": -19.2}
{"reaction": "C=CN1CCC(C(C)C)C1 + water (O) → CC(C)C1CCN(CCO)C1", "delta_h_kcal_per_mol": -4.9, "delta_g_kcal_per_mol": 6.7}
{"reaction": "C=CN1CCC(C(C)C)C1 + bromine (BrBr) → CC(C)C1CCN(C(Br)CBr)C1", "delta_h_kcal_per_mol": -31.4, "delta_g_kcal_per_mol": -19.9}
{"reaction": "C=CN1CCC(C(C)C)C1 + methane (C) → C=CN1CCC(CC)C1 + ethane (CC)", "delta_h_kcal_per_mol": 4.4, "delta_g_kcal_per_mol": 3.1}
{"reaction": "C=CN1CCC(C(C)C)C1 + hydrogen ([H][H]) → CCN1CCC(C(C)C)C1", "delta_h_kcal_per_mol": -24.6, "delta_g_kcal_per_mol": -15.8}